Geometry (calculated, isolated molecules, Å, at the energy minimum):

41
C13H24BrNOS
H 1.1686 1.1380 -0.9027
H 1.7398 -0.6520 -2.8964
Br -1.1818 2.7312 -1.3910
H -2.3047 -1.2482 2.5376
C 3.6704 -0.8211 -1.0213
S -1.8034 -0.2720 -1.8164
H 0.1707 1.4755 2.4059
C -2.1121 -0.3304 1.9817
C 1.0986 -1.0411 -0.8656
H 4.6025 -1.3088 -0.7388
C -2.8971 1.1382 0.1530
N -0.8470 -0.5159 1.2779
C -0.1513 1.8749 1.4462
H 3.6955 -0.6740 -2.1001
H 0.5649 3.2468 0.2901
H -2.0585 0.4819 2.7253
H -3.6451 1.3143 -0.6187
H 2.5209 -2.6372 -1.0792
H -3.3871 -0.9513 0.3832
C -0.3179 -0.1647 -2.8307
H 2.5664 -1.8636 0.4849
C 0.9573 0.3364 -0.1941
H 0.7028 -2.0515 -2.7064
H 1.7268 0.4460 0.5710
H 0.3429 -1.6968 -0.4299
H -4.1678 0.1183 1.5498
H 3.6589 0.1625 -0.5520
C 0.8528 -1.0217 -2.3755
C -0.3871 0.6580 0.4967
H -0.2456 -2.0126 2.5738
C -1.5345 0.9582 -0.5225
H 1.0797 -1.2484 1.7113
H -1.0823 2.4171 1.6173
H -2.8660 2.0290 0.7801
C 2.4753 -1.6630 -0.5851
H -0.0491 0.8889 -2.8888
C 0.1335 -1.0604 2.2046
C -3.2402 -0.0705 1.0083
H 0.3234 -0.4204 3.0775
O 0.8735 2.7711 1.0658
H -0.6465 -0.4608 -3.8269

Structure: CC[C@@H]1CCS[C@@]2(Br)CCCN(C)[C@@]2(CO)C1

41
C13H24BrNOS
H 1.9916 1.2122 -0.4813
S -2.7350 0.6192 0.4605
H -2.4931 -1.4551 -2.5874
H -1.9590 1.5191 2.9908
H 1.3951 -0.9493 2.8882
C -1.1105 1.5827 2.3112
H -0.3980 -1.0562 -3.8143
C 1.8906 -0.7398 1.9376
H -0.1320 2.4059 -0.0378
H 0.2980 0.2915 -2.9368
C 1.5918 -1.4067 -3.1029
C 0.1637 -1.0462 -0.3578
H 2.2844 -1.0357 -2.3492
H -1.2366 2.4981 1.7269
H 0.2724 0.8075 3.7671
H 1.5545 -2.4949 -3.0284
H 1.8394 -1.6368 1.3314
H 0.2482 2.5613 3.6549
N 1.3397 0.4120 1.2253
C 0.0880 0.2728 0.4377
C -2.0237 -0.8117 -1.8383
C 1.3636 1.5996 2.0820
C 0.1176 1.4729 -0.5473
C 0.2077 -0.7946 -2.9419
H -2.6649 -1.7291 0.0419
H -0.5888 -2.3651 -1.7781
C 0.2068 1.6424 3.0684
H 2.0107 -1.1528 -4.0754
H -0.6247 1.3298 -1.3237
C -2.8683 -0.8522 -0.5750
H -2.0663 0.1992 -2.2490
H 2.9419 -0.5294 2.1358
H 1.3434 2.4929 1.4545
H 2.3208 1.6021 2.6035
H -3.9280 -0.8755 -0.8301
H 1.2204 -1.2060 -0.5685
H -0.1281 -1.8505 0.3155
O 1.3864 1.5651 -1.1531
C -1.1841 0.3964 1.3393
C -0.5651 -1.2716 -1.7044
Br -1.3704 -1.2235 2.5082

Structure: CC[C@@H]1CCS[C@]2(Br)CCCN(C)[C@@]2(CO)C1

24
C8H11N3O2
H 0.9304 3.1083 -0.7810
H 1.3343 2.0296 -2.9780
H 2.0031 1.7073 -0.6597
N -1.5342 -2.5632 2.9539
H -0.3731 2.0230 -2.5498
C 0.5450 0.1042 -2.4877
O -0.9417 2.0432 0.5672
C 0.6012 1.6057 -2.2917
H -2.8884 -1.1101 3.4987
C 0.0423 1.4533 0.1679
N 0.3994 0.1896 0.5833
H -0.0484 -3.7855 2.2293
H 1.7717 -1.3905 -2.1835
C -2.0095 -1.3132 2.9009
C -1.4417 -0.3088 2.1389
H -0.3088 -0.3186 -1.9507
H -1.8377 0.6905 2.1046
H 1.1711 -0.2481 0.0964
O 1.7604 -0.4522 -1.9867
C -0.3130 -0.6705 1.4019
C -0.4558 -2.7834 2.2082
H 0.4269 -0.1258 -3.5480
C 0.9828 2.0261 -0.8672
N 0.1835 -1.9108 1.4328

Structure: O=C(CCCO)Nc1ccncn1

45
C17H22N3O2P
H -0.6412 -2.2606 -1.1322
H -3.8286 -1.6826 1.7321
H -0.5736 3.5367 0.4705
H -0.5151 0.6009 0.8130
O 2.1303 0.0391 -2.1819
C -2.6723 -2.8756 3.0931
H -0.3448 3.9302 -1.2455
H 2.6439 0.8555 -2.1062
C -1.0841 3.6869 -0.4802
H 2.6136 -1.5917 -1.0399
N 3.5712 1.4094 -0.4305
H 0.5086 -1.6541 -2.3096
C -1.1344 -0.2823 -1.9203
H 0.9194 1.3744 0.1723
H -1.9091 -0.9514 0.4295
H -1.2565 -3.9657 4.2857
H -1.7650 4.5294 -0.3638
C -0.1311 -1.3633 -1.4800
H -3.0304 1.7904 -3.1029
C 2.1938 -0.5912 -0.9179
C 3.1162 0.2239 -0.0555
C -1.3954 -3.3076 3.4398
H -3.5288 -3.1970 3.6687
C -0.6479 1.0421 -1.3141
H 3.4346 -0.9187 1.6781
C -1.7425 -1.6127 1.2633
C -0.4565 -2.0433 1.6009
H 0.0314 1.5277 -2.0172
H -3.2764 3.4521 -2.5727
C -2.5509 2.6406 -2.6191
C 0.7908 -1.6631 0.8585
C 0.1412 0.6462 -0.0575
H 0.6969 -3.2280 2.9550
C -0.2982 -2.8955 2.6992
P -2.0408 2.1803 -0.9153
H -1.6989 2.9601 -3.2220
C 0.7556 -0.7438 -0.3562
O 1.8549 -2.1344 1.2336
C -2.8419 -2.0279 2.0054
H -1.1999 -0.2208 -3.0052
N 4.4205 0.9040 1.5976
N 3.6167 -0.0848 1.1457
C 4.3609 1.7789 0.6135
H 4.9013 2.7080 0.6466
H -2.1375 -0.5206 -1.5566

Structure: CP(C)[C@@H]1CC[C@@](C(=O)c2ccccc2)([C@@H](O)c2ncn[nH]2)C1

15
C5H6F2O2
C -0.4173 0.6236 -0.9709
C 0.0046 0.0128 0.1391
H 2.0652 0.4616 2.9028
C -1.3523 0.0214 -1.9665
F 1.9705 -1.2547 1.8767
O 1.3883 1.8079 0.8911
H -2.2762 0.6012 -1.9807
C 0.9434 0.6922 1.0503
F 0.2831 -0.4449 3.0029
H -0.9126 0.1114 -2.9653
H -0.9536 -1.8683 -1.7962
O -1.7247 -1.3086 -1.6860
C 1.3767 -0.1033 2.2795
H -0.0601 1.6269 -1.1785
H -0.3349 -0.9791 0.4018

Structure: O=C(/C=C/CO)C(F)F

15
C5H6F2O2
F -2.6115 -1.2250 -1.1936
H 2.4997 1.7818 0.6067
C 1.5935 1.1926 0.7179
C -0.7423 -0.6529 0.1118
O 0.7483 1.9197 1.5849
F -0.9199 -2.6070 -1.1879
H 0.0522 1.3054 1.8415
H -0.4180 0.0464 -1.9197
H -2.1055 -2.3261 0.3994
H 1.4133 1.4971 -1.4765
H 1.8670 0.2286 1.1565
C -1.6466 -1.7676 -0.4128
O -0.6453 -0.5134 1.3170
C 0.9771 0.9642 -0.6402
C -0.0619 0.1564 -0.9049

Structure: O=C(/C=C\CO)C(F)F